**Tautomeric equilibria, calculated (gas phase, 298.15 K, ±0.02 eV)**

| tautomer A | tautomer B | ΔH (A to B) (eV) | ΔG (A to B) (eV) |
| --- | --- | --- | --- |
| COC(=O)C(N)C(=O)OCN(C)C | COC(=O)C(=N)C(O)OCN(C)C | 0.886 | 0.919 |
| COC(=O)C(N)C(=O)OCN(C)C | COC(=O)C(N)=C(O)OCN(C)C | 0.520 | 0.523 |
| COC(=O)C(N)C(=O)OCN(C)C | COC(O)C(=N)C(=O)OCN(C)C | 0.875 | 0.864 |
| COC(=O)C(N)C(=O)OCN(C)C | COC(O)=C(N)C(=O)OCN(C)C | 0.659 | 0.663 |
| NC(=O)c1cc(O)ncn1 | NC(=O)c1cc(=O)[nH]cn1 | 0.017 | 0.011 |
| NC(=O)c1cc(O)ncn1 | NC(=O)C1=NC=NC(=O)C1 | 1.085 | 1.050 |
| NC(=O)c1cc(O)ncn1 | N=C(O)c1cc(=O)[nH]cn1 | 0.558 | 0.565 |
| NC(=O)c1cc(O)ncn1 | N=C(O)c1cc(=O)nc[nH]1 | 1.013 | 1.003 |
| CC#CC1C(=O)OCC1C(N)=O | CC#CC1=C(O)OCC1=C(N)O | 1.569 | 1.553 |
| CC#CC1C(=O)OCC1C(N)=O | CC#CC1=C(O)OCC1C(N)=O | 0.665 | 0.660 |
| CC#CC1C(=O)OCC1C(N)=O | CC#CC1C(=O)OCC1C(=N)O | 0.578 | 0.596 |
| CC#CC1C(=O)OCC1C(N)=O | CC#CC1=C(O)OCC1C(=N)O | 1.205 | 1.204 |
| NCCC(=O)C=C(O)c1ccco1 | NCC=C(O)CC(=O)c1ccco1 | 0.509 | 0.494 |
| NCCC(=O)C=C(O)c1ccco1 | NCC=C(O)C=C(O)c1ccco1 | 0.516 | 0.524 |
| NCCC(=O)C=C(O)c1ccco1 | NCCC(O)=CC(=O)c1ccco1 | 0.025 | 0.018 |
| NCCC(=O)C=C(O)c1ccco1 | NCCC(=O)CC(=O)c1ccco1 | 0.172 | 0.133 |